**Computed bond dissociation enthalpy by substituent (gas phase, 298.15 K, machine-learned potential, ±0.6 kcal/mol)**

substituent	molecule	product	bond dissociation enthalpy (kcal/mol)
methyl	C=CCNC(=O)c1cccc(C)c1	C=CCNC(=O)c1[c]ccc(C)c1 + [H]	111.1
carboxy	C=CCNC(=O)c1cccc(C(=O)O)c1	C=CCNC(=O)c1[c]ccc(C(=O)O)c1 + [H]	111.6
phenyl	C=CCNC(=O)c1cccc(-c2ccccc2)c1	C=CCNC(=O)c1[c]ccc(-c2ccccc2)c1 + [H]	111.2
chloro	C=CCNC(=O)c1cccc(Cl)c1	C=CCNC(=O)c1[c]ccc(Cl)c1 + [H]	111.7
methoxycarbonyl	C=CCNC(=O)c1cccc(C(=O)OC)c1	C=CCNC(=O)c1[c]ccc(C(=O)OC)c1 + [H]	111.5